Computed conformers (gas phase, atoms numbered as in the SMILES, hydrogens last, ±0.004 eV)

CC[C@H]1C[C@H]2[C@@H](CS[C@@H]2NC(C)=O)[C@H](C(=O)c2ccsn2)C1

{"conformer": "1", "shape": "C1-C2-C3-C4 59°; S8-C9-N10-C11 83°; C9-N10-C11-C12 14°; C6-C14-C15-O16 -24°; C14-C15-C17-C18 174°; C2 on C3 axial; C9 on C5 equatorial; C7 on C6 equatorial; C15 on C14 equatorial", "energy_above_the_lowest_ev": 0.000}
{"conformer": "2", "shape": "C1-C2-C3-C4 173°; S8-C9-N10-C11 87°; C9-N10-C11-C12 14°; C6-C14-C15-O16 -75°; C14-C15-C17-C18 -177°; C2 on C3 axial; C9 on C5 equatorial; C7 on C6 equatorial; C15 on C14 equatorial", "energy_above_the_lowest_ev": 0.029}
{"conformer": "3", "shape": "C1-C2-C3-C4 60°; S8-C9-N10-C11 140°; C9-N10-C11-C12 -177°; C6-C14-C15-O16 -18°; C14-C15-C17-C18 -12°; C2 on C3 axial; C9 on C5 equatorial; C7 on C6 equatorial; C15 on C14 equatorial", "energy_above_the_lowest_ev": 0.137}

CC[C@H]1C[C@H](/C(C)=N/O)[C@H](N(CCO)C(=O)CF)N1

{"conformer": "1", "shape": "C1-C2-C3-C4 -63°; C4-C5-C6-C7 162°; C6-N8-O9-H32 -178°; C5-C10-N11-C12 -84°; C10-N11-C12-C13 -94°; hydrogen bond O14-H···N19 1.85 Å", "energy_above_the_lowest_ev": 0.000}
{"conformer": "2", "shape": "C1-C2-C3-C4 -179°; C4-C5-C6-C7 172°; C6-N8-O9-H32 -180°; C5-C10-N11-C12 -70°; C10-N11-C12-C13 -90°", "energy_above_the_lowest_ev": 0.010}
{"conformer": "3", "shape": "C1-C2-C3-C4 72°; C4-C5-C6-C7 171°; C6-N8-O9-H32 -172°; C5-C10-N11-C12 -66°; C10-N11-C12-C13 147°; hydrogen bond O14-H···O9 2.09 Å", "energy_above_the_lowest_ev": 0.071}
{"conformer": "4", "shape": "C1-C2-C3-C4 -179°; C4-C5-C6-C7 -180°; C6-N8-O9-H32 -178°; C5-C10-N11-C12 -78°; C10-N11-C12-C13 102°", "energy_above_the_lowest_ev": 0.123}
{"conformer": "5", "shape": "C1-C2-C3-C4 -179°; C4-C5-C6-C7 28°; C6-N8-O9-H32 -179°; C5-C10-N11-C12 -47°; C10-N11-C12-C13 -79°; hydrogen bond O14-H···O16 2.12 Å", "energy_above_the_lowest_ev": 0.156}

CC[C@H]1C[C@H](/C(C)=N\O)[C@H](N(CCO)C(=O)CF)N1

{"conformer": "1", "shape": "C1-C2-C3-C4 -60°; C4-C5-C6-C7 -3°; C6-N8-O9-H32 -174°; C5-C10-N11-C12 134°; C10-N11-C12-C13 75°; hydrogen bond O14-H···N19 2.00 Å; hydrogen bond N19-H···O16 2.24 Å", "energy_above_the_lowest_ev": 0.000}
{"conformer": "2", "shape": "C1-C2-C3-C4 -179°; C4-C5-C6-C7 0°; C6-N8-O9-H32 176°; C5-C10-N11-C12 -50°; C10-N11-C12-C13 -96°; hydrogen bond O14-H···N19 1.90 Å", "energy_above_the_lowest_ev": 0.051}
{"conformer": "3", "shape": "C1-C2-C3-C4 70°; C4-C5-C6-C7 -1°; C6-N8-O9-H32 149°; C5-C10-N11-C12 143°; C10-N11-C12-C13 -79°; hydrogen bond O9-H···O14 1.99 Å; hydrogen bond N19-H···O16 2.27 Å", "energy_above_the_lowest_ev": 0.072}
{"conformer": "4", "shape": "C1-C2-C3-C4 -180°; C4-C5-C6-C7 -4°; C6-N8-O9-H32 -178°; C5-C10-N11-C12 129°; C10-N11-C12-C13 73°; hydrogen bond N19-H···O16 2.22 Å", "energy_above_the_lowest_ev": 0.115}
{"conformer": "5", "shape": "C1-C2-C3-C4 -66°; C4-C5-C6-C7 -23°; C6-N8-O9-H32 180°; C5-C10-N11-C12 -90°; C10-N11-C12-C13 -108°; hydrogen bond N19-H···O14 2.28 Å", "energy_above_the_lowest_ev": 0.146}

CC[C@H]1C[C@H](/C(C)=N\O)[C@@H](N(CCO)C(=O)CF)N1

{"conformer": "1", "shape": "C1-C2-C3-C4 177°; C4-C5-C6-C7 128°; C6-N8-O9-H32 179°; C5-C10-N11-C12 -139°; C10-N11-C12-C13 -56°; hydrogen bond O14-H···N19 2.09 Å; hydrogen bond N19-H···O16 2.15 Å", "energy_above_the_lowest_ev": 0.000}
{"conformer": "2", "shape": "C1-C2-C3-C4 179°; C4-C5-C6-C7 -96°; C6-N8-O9-H32 177°; C5-C10-N11-C12 -139°; C10-N11-C12-C13 -73°; hydrogen bond O14-H···N19 1.95 Å; hydrogen bond N19-H···O16 2.26 Å", "energy_above_the_lowest_ev": 0.077}
{"conformer": "3", "shape": "C1-C2-C3-C4 68°; C4-C5-C6-C7 -86°; C6-N8-O9-H32 177°; C5-C10-N11-C12 48°; C10-N11-C12-C13 -101°", "energy_above_the_lowest_ev": 0.135}
{"conformer": "4", "shape": "C1-C2-C3-C4 176°; C4-C5-C6-C7 126°; C6-N8-O9-H32 180°; C5-C10-N11-C12 -123°; C10-N11-C12-C13 -74°; hydrogen bond N19-H···O16 2.21 Å", "energy_above_the_lowest_ev": 0.232}